Bond dissociation enthalpies of FCOCC1CC1 (calculated, gas phase, 298.15 K, ±0.4 kcal/mol)

bond  radicals formed                     bond dissociation enthalpy (kcal/mol)
C-F   fluorine atom ([F]) + [CH2]OCC1CC1  116.0
C-H   FCOCC1[CH]C1 + hydrogen atom ([H])  109.0
C-H   FCOC[C]1CC1 + hydrogen atom ([H])   107.3
C-H   F[CH]OCC1CC1 + hydrogen atom ([H])  98.9
C-C   [CH2]OCF + [CH]1CC1                 97.7
C-H   FCO[CH]C1CC1 + hydrogen atom ([H])  95.7
C-O   [CH2]F + [O]CC1CC1                  93.7
C-O   [O]CF + [CH2]C1CC1                  81.6